Computed tautomeric equilibria (gas phase, 298.15 K, ±0.018 eV)

tautomer A	tautomer B	ΔH (A to B) (eV)	ΔG (A to B) (eV)
NC(=O)C(O)NCC(F)F	NC(O)C(=O)NCC(F)F	-0.061	-0.076
NC(O)=C(O)NCC(F)F	NC(O)C(=O)NCC(F)F	-1.210	-1.205
NC(O)C(O)=NCC(F)F	NC(O)C(=O)NCC(F)F	-0.571	-0.582
N=C(O)C(O)NCC(F)F	NC(O)C(=O)NCC(F)F	-0.616	-0.642
NC(O)C(O)=NC=CO	NC(O)C(=O)NCC=O	-0.656	-0.681
NC(O)=C(O)NC=CO	NC(O)C(=O)NCC=O	-1.464	-1.482
NC(=O)C(O)NCC=O	NC(O)C(=O)NCC=O	-0.097	-0.109
NC(O)C(O)=NCC=O	NC(O)C(=O)NCC=O	-0.600	-0.585
NC(=O)C(O)NCCO	NC(O)C(=O)NCCO	-0.041	-0.054
NC(O)=C(O)NCCO	NC(O)C(=O)NCCO	-1.140	-1.147
N=C(O)C(O)NCCO	NC(O)C(=O)NCCO	-0.581	-0.607
NC(O)C(O)=NCCO	NC(O)C(=O)NCCO	-0.567	-0.558
NC(=O)C(O)NCCc1ccccc1	NC(O)C(=O)NCCc1ccccc1	-0.034	-0.056
NC(O)C(O)=NCCc1ccccc1	NC(O)C(=O)NCCc1ccccc1	-0.608	-0.596
N=C(O)C(O)NCCc1ccccc1	NC(O)C(=O)NCCc1ccccc1	-0.631	-0.661
NC(O)=C(O)NCCc1ccccc1	NC(O)C(=O)NCCc1ccccc1	-1.226	-1.205
NC(=O)C(O)NCCl	NC(O)C(=O)NCCl	0.017	0.020
NC(O)C(O)=NCCl	NC(O)C(=O)NCCl	-0.617	-0.625
N=C(O)C(O)NCCl	NC(O)C(=O)NCCl	-0.552	-0.568
NC(O)=C(O)NCCl	NC(O)C(=O)NCCl	-1.197	-1.184
NC(=O)C(O)NCF	NC(O)C(=O)NCF	0.023	0.009
N=C(O)C(O)NCF	NC(O)C(=O)NCF	-0.563	-0.575
NC(O)C(O)=NCF	NC(O)C(=O)NCF	-0.584	-0.590
NC(O)=C(O)NCF	NC(O)C(=O)NCF	-1.075	-1.064
NC(O)C(O)=NCS	NC(O)C(=O)NCS	-0.595	-0.605
NC(=O)C(O)NCS	NC(O)C(=O)NCS	-0.082	-0.089
NC(O)=C(O)NCS	NC(O)C(=O)NCS	-1.211	-1.186
N=C(O)C(O)NCS	NC(O)C(=O)NCS	-0.656	-0.668
NC(O)C(O)=NCc1ccccc1	NC(O)C(=O)NCc1ccccc1	-0.593	-0.601
NC(=O)C(O)NCc1ccccc1	NC(O)C(=O)NCc1ccccc1	-0.085	-0.107
NC(O)=C(O)NCc1ccccc1	NC(O)C(=O)NCc1ccccc1	-1.186	-1.172
N=C(O)C(O)NCc1ccccc1	NC(O)C(=O)NCc1ccccc1	-0.614	-0.627
NC(S)=C(O)NCBr	NC(S)C(=O)NCBr	-0.669	-0.685
N=C(S)C(O)NCBr	NC(S)C(=O)NCBr	-0.795	-0.801
NC(=S)C(O)NCBr	NC(S)C(=O)NCBr	-0.277	-0.301
NC(S)C(O)=NCBr	NC(S)C(=O)NCBr	-0.603	-0.618
NC(=S)C(O)NCC(=O)O	NC(S)C(=O)NCC(=O)O	-0.345	-0.394
NC(S)=C(O)NCC(=O)O	NC(S)C(=O)NCC(=O)O	-0.961	-0.993
N=C(S)C(O)NC=C(O)O	NC(S)C(=O)NCC(=O)O	-1.904	-1.909
N=C(S)C(O)NCC(=O)O	NC(S)C(=O)NCC(=O)O	-0.829	-0.849
NC(S)C(O)=NCC(F)(F)F	NC(S)C(=O)NCC(F)(F)F	-0.534	-0.543
NC(=S)C(O)NCC(F)(F)F	NC(S)C(=O)NCC(F)(F)F	-0.285	-0.326
NC(S)=C(O)NCC(F)(F)F	NC(S)C(=O)NCC(F)(F)F	-0.769	-0.787
N=C(S)C(O)NCC(F)(F)F	NC(S)C(=O)NCC(F)(F)F	-0.733	-0.750
NC(=S)C(O)NCC=O	NC(S)C(=O)NCC=O	-0.350	-0.394
NC(S)=C(O)NCC=O	NC(S)C(=O)NCC=O	-0.857	-0.858
NC(S)=C(O)NC=CO	NC(S)C(=O)NCC=O	-1.041	-1.014
N=C(S)C(O)NC=CO	NC(S)C(=O)NCC=O	-1.254	-1.297